Reaction enthalpies from bond strengths, calculated (isolated molecules, 298.15 K, bond dissociation enthalpies in kJ/mol, from a machine-learned potential, ±2 kJ/mol)

CCc1nc(C#N)cc(OC(C)=O)n1 + hydrogen chloride, Cl → acetyl chloride, CC(=O)Cl + CCc1nc(O)cc(C#N)n1: ΔH 3 kJ/mol
  broken: C-O in CCc1nc(C#N)cc(OC(C)=O)n1 365, Cl-H in hydrogen chloride, Cl 431
  formed: C-Cl in acetyl chloride, CC(=O)Cl 352, O-H in CCc1nc(O)cc(C#N)n1 441

CCc1nc(N)cc(Cl)n1 + bromine, BrBr → NBr + CCc1nc(Cl)cc(Br)n1: ΔH 105 kJ/mol
  broken: N-C in CCc1nc(N)cc(Cl)n1 452, Br-Br in bromine, BrBr 192
  formed: N-Br in NBr 218, C-Br in CCc1nc(Cl)cc(Br)n1 321

CCc1nc(N)cc(NC(C)=O)n1 + ammonia, N → CCc1nc(N)cc(N)n1 + acetamide, CC(N)=O: ΔH 6 kJ/mol
  broken: C-N in CCc1nc(N)cc(NC(C)=O)n1 471, N-H in ammonia, N 449
  formed: C-N in CCc1nc(N)cc(N)n1 447, N-H in acetamide, CC(N)=O 467

CCc1nc(S)cc(C2CC2)n1 + chloromethane, CCl → methylcyclopropane, CC1CC1 + CCc1nc(S)cc(Cl)n1: ΔH 12 kJ/mol
  broken: C-C in CCc1nc(S)cc(C2CC2)n1 460, C-Cl in chloromethane, CCl 350
  formed: C-C in methylcyclopropane, CC1CC1 412, C-Cl in CCc1nc(S)cc(Cl)n1 386